Reaction enthalpies from bond strengths (computed, isolated molecules, 298.15 K, bond dissociation enthalpies in kJ/mol, ±2 kJ/mol)

CN(C)c1coc(F)n1 + methane, C → trimethylamine, CN(C)C + Fc1ncco1
Broken: N-C in CN(C)c1coc(F)n1 438.7, C-H in methane, C 438.0
Formed: N-C in trimethylamine, CN(C)C 329.9, C-H in Fc1ncco1 501.0
ΔH = 876.7 - 830.9 = 45.8 kJ/mol

CCCC(=O)c1cccc(C(C)C)c1 + hydrogen fluoride, F → CC(C)F + CCCC(=O)c1ccccc1
Broken: C-C in CCCC(=O)c1cccc(C(C)C)c1 422.6, F-H in hydrogen fluoride, F 570.3
Formed: C-F in CC(C)F 482.4, C-H in CCCC(=O)c1ccccc1 471.4
ΔH = 992.9 - 953.8 = 39.1 kJ/mol